Computed hydration of the carbonyl group with O by substituent (gas phase, 298.15 K, from a machine-learned potential, ±0.02 eV):

{"substituent": "H", "molecule": "CC(C)(C)CC=O", "product": "CC(C)(C)CC(O)O", "reaction_enthalpy_ev": -0.263}
{"substituent": "carboxymethyl", "molecule": "CC(C)(C)CC(=O)CC(=O)O", "product": "CC(C)(C)CC(O)(O)CC(=O)O", "reaction_enthalpy_ev": -0.262}
{"substituent": "aminomethyl", "molecule": "CC(C)(C)CC(=O)CN", "product": "CC(C)(C)CC(O)(O)CN", "reaction_enthalpy_ev": -0.222}
{"substituent": "fluoromethyl", "molecule": "CC(C)(C)CC(=O)CF", "product": "CC(C)(C)CC(O)(O)CF", "reaction_enthalpy_ev": -0.182}
{"substituent": "carboxy", "molecule": "CC(C)(C)CC(=O)C(=O)O", "product": "CC(C)(C)CC(O)(O)C(=O)O", "reaction_enthalpy_ev": -0.179}
{"substituent": "phenyl", "molecule": "CC(C)(C)CC(=O)c1ccccc1", "product": "CC(C)(C)CC(O)(O)c1ccccc1", "reaction_enthalpy_ev": -0.048}
{"substituent": "vinyl", "molecule": "C=CC(=O)CC(C)(C)C", "product": "C=CC(O)(O)CC(C)(C)C", "reaction_enthalpy_ev": -0.038}